**Effects of one substituent, computed (isolated molecules, 298.15 K, ±0.5 kcal/mol)**

Bond dissociation enthalpy

| substituent | molecule | product | bond dissociation enthalpy (kcal/mol) |
| --- | --- | --- | --- |
| 4-cyanophenyl | N#Cc1ccc(C(Cl)c2ccccc2)cc1 | N#Cc1ccc([C](Cl)c2ccccc2)cc1 + [H] | 80.9 |
| dimethylphosphino | CP(C)C(Cl)c1ccccc1 | CP(C)[C](Cl)c1ccccc1 + [H] | 84.7 |
| hydroxy | OC(Cl)c1ccccc1 | O[C](Cl)c1ccccc1 + [H] | 85.4 |
| cyclopropyl | ClC(c1ccccc1)C1CC1 | Cl[C](c1ccccc1)C1CC1 + [H] | 85.9 |
| ethyl | CCC(Cl)c1ccccc1 | CC[C](Cl)c1ccccc1 + [H] | 86.5 |
| fluoro | FC(Cl)c1ccccc1 | F[C](Cl)c1ccccc1 + [H] | 88.6 |

Deprotonation enthalpy

| substituent | molecule | product | deprotonation enthalpy (kcal/mol) |
| --- | --- | --- | --- |
| formyl | CC(=O)CC(C=O)CC=O | CC(=O)C[C-](C=O)CC=O | 345.4 |
| acetamido | CC(=O)CC(C=O)CNC(C)=O | CC(=O)C[C-](C=O)CNC(C)=O | 345.8 |
| 2-oxopropyl | CC(=O)CCC(C=O)CC(C)=O | CC(=O)CC[C-](C=O)CC(C)=O | 348.0 |
| 2-furyl | CC(=O)CC(C=O)Cc1ccco1 | CC(=O)C[C-](C=O)Cc1ccco1 | 350.0 |
| methylthio | CSCC(C=O)CC(C)=O | CSC[C-](C=O)CC(C)=O | 350.7 |
| H | CC(=O)CC(C)C=O | CC(=O)C[C-](C)C=O | 353.8 |

Proton affinity

| substituent | molecule | product | proton affinity (kcal/mol) |
| --- | --- | --- | --- |
| mercapto | C=Cc1cc(S)n[nH]1 | C=Cc1cc(S)[nH+][nH]1 | 216.6 |
| hydroxy | C=Cc1cc(O)n[nH]1 | C=Cc1cc(O)[nH+][nH]1 | 217.0 |
| H | C=Cc1ccn[nH]1 | C=Cc1cc[nH+][nH]1 | 217.4 |
| acetoxy | C=Cc1cc(OC(C)=O)n[nH]1 | C=Cc1cc(OC(C)=O)[nH+][nH]1 | 222.0 |
| ethyl | C=Cc1cc(CC)n[nH]1 | C=Cc1cc(CC)[nH+][nH]1 | 223.0 |
| cyclopropyl | C=Cc1cc(C2CC2)n[nH]1 | C=Cc1cc(C2CC2)[nH+][nH]1 | 223.1 |
| amino | C=Cc1cc(N)n[nH]1 | C=Cc1cc(N)[nH+][nH]1 | 223.7 |
| tert-butyl | C=Cc1cc(C(C)(C)C)n[nH]1 | C=Cc1cc(C(C)(C)C)[nH+][nH]1 | 224.6 |